# Calculated geometry (gas phase, Å, at the energy minimum)

26
C10H12N2O2
C 0.230 0.490 -1.500
H -2.935 1.869 0.633
H -2.475 0.162 0.609
H -1.079 1.792 2.034
H -1.401 0.424 -2.885
C 0.157 0.411 1.015
C 0.649 -0.120 -0.190
H 1.834 -1.536 3.250
C 0.584 -0.113 2.232
H 2.723 -2.496 1.120
C 1.508 -1.151 2.295
C -2.168 1.171 0.296
C 2.004 -1.691 1.122
H 0.815 0.076 -2.314
O 1.258 -2.142 -2.163
C -1.256 0.300 -1.813
N 2.061 -1.846 -1.289
O 3.258 -2.092 -1.326
H -0.444 2.416 0.519
H 0.191 0.307 3.148
H -1.546 -0.727 -1.553
C 1.547 -1.180 -0.086
H -3.008 1.279 -1.540
N -2.076 1.307 -1.150
H 0.425 1.564 -1.466
C -0.856 1.526 1.001
SMILES: O=[N+]([O-])c1cccc2c1CCNCC2

25
C11H9NO4
C -0.866 0.297 -0.011
C 1.837 0.479 -0.590
H -2.860 1.094 -0.017
H -2.479 -2.927 1.409
H -3.918 -0.960 0.865
O 1.032 -2.969 2.013
C -0.690 -1.957 0.835
C -2.852 -0.912 0.703
O 0.761 3.945 -1.416
C 0.999 1.572 -0.870
C 1.592 2.806 -1.503
H 2.575 2.998 -1.064
H 2.059 -2.222 0.867
C -2.263 0.223 0.218
C -0.336 1.477 -0.583
C -0.022 -0.815 0.298
H 2.895 0.524 -0.811
O 2.269 -1.687 0.089
N 0.012 -3.142 1.337
O -0.483 -4.232 1.128
C -2.050 -2.022 1.008
H 1.742 2.631 -2.568
H 0.686 4.189 -0.491
C 1.365 -0.688 -0.037
H -1.004 2.296 -0.810
SMILES: O=[N+]([O-])c1cccc2cc(CO)cc(O)c12

16
C7H4N2O3
H 1.124 -0.616 -2.418
N -1.100 0.738 -2.105
C -0.264 0.195 -1.034
C -0.597 0.359 0.311
C 0.254 -0.206 1.259
C 1.694 -1.067 -0.384
N -1.627 1.024 0.975
C -1.357 0.825 2.216
C 0.879 -0.508 -1.373
O -2.252 1.020 -1.827
O -0.244 0.092 2.494
H 2.573 -1.619 -0.681
O -0.586 0.860 -3.209
C 1.397 -0.926 0.966
H 2.019 -1.348 1.740
H -1.915 1.176 3.066
SMILES: O=[N+]([O-])c1cccc2ocnc12

18
C6H6BNO4
C -0.310 -0.265 0.276
N 1.179 1.689 0.835
O -0.592 -0.131 2.893
C -0.728 -1.124 -0.754
H -1.485 -1.858 -0.521
H 1.127 -0.021 -3.367
C -0.216 -1.056 -2.043
B -1.036 -0.494 1.672
O 1.386 2.809 0.406
O 1.441 1.342 1.986
C 0.726 -0.088 -2.367
O -2.222 -1.164 1.588
H 1.854 1.587 -1.615
C 1.143 0.806 -1.394
C 0.638 0.692 -0.106
H -2.597 -1.300 2.461
H 0.255 0.328 2.844
H -0.561 -1.751 -2.794
SMILES: O=[N+]([O-])c1ccccc1B(O)O

37
C14H15F3N2O3
C 1.189 -0.789 0.555
C 4.700 -1.416 1.911
O -3.474 2.395 -0.480
H 0.602 -1.468 1.174
H -0.594 -1.706 -2.112
F -4.566 3.884 0.632
C 2.636 -0.673 0.834
C 3.327 0.455 0.381
H -3.410 0.409 0.120
O 3.121 -3.278 3.142
C 3.361 -1.594 1.592
F -5.296 1.857 0.679
H -1.253 1.461 0.696
H -4.288 0.517 -2.155
N 0.659 -0.094 -0.367
O 1.895 -3.360 1.355
C -2.553 -0.787 -2.237
H -3.009 -1.529 -1.574
H 6.407 -0.153 1.662
C -0.773 -0.233 -0.557
H -2.815 1.304 -2.715
H -0.573 -0.039 -2.673
C -1.053 -0.726 -1.972
H 5.200 -2.160 2.512
C -2.917 1.060 -0.605
H -0.975 1.857 -1.000
H -2.741 -1.121 -3.256
C -3.210 0.571 -2.007
H 5.182 1.514 0.293
C -4.192 2.617 0.619
C 5.361 -0.296 1.434
C -1.428 1.127 -0.326
F -3.510 2.370 1.748
H -1.192 -0.958 0.158
H 2.773 1.182 -0.194
C 4.671 0.637 0.664
N 2.739 -2.835 2.069
SMILES: O=[N+]([O-])c1ccccc1/C=N/[C@@H]1CCC[C@H](OC(F)(F)F)C1